Computed isomers of C4H3BrN2 (isolated molecules, 298.15 K, ±1.4 kJ/mol):

isomer,relative enthalpy (kJ/mol)
Brc1cncnc1,0
Brc1cnccn1,11
Brc1cccnn1,88
Brc1ccnnc1,89